# Reaction energies, calculated (gas phase, 298.15 K, ±0.5 to 1.2 kcal/mol)

reaction	ΔH (kcal/mol)
COC(=O)c1cnccc1OC(C)=O + O (water) -> CC(=O)O (acetic acid) + COC(=O)c1cnccc1O	-10.8
COC(=O)c1cnccc1OC(C)=O + O (water) -> CC(=O)Oc1ccncc1C(=O)O + CO (methanol)	5.3
CN(CCl)c1ccsn1 + O[N+](=O)[O-] (nitric acid) -> CN(CCl)c1nscc1[N+](=O)[O-] + O (water)	-22.2
CN(CCl)c1ccsn1 + ClCl (chlorine) -> CN(CCl)c1cc(Cl)sn1 + Cl (hydrogen chloride)	-25.3
COc1ccc(N(OC(F)(F)F)C(=O)O)cc1 + O[N+](=O)[O-] (nitric acid) -> COc1ccc(N(OC(F)(F)F)C(=O)O)cc1[N+](=O)[O-] + O (water)	-23.6
COc1ccc(N(OC(F)(F)F)C(=O)O)cc1 + O (water) -> COc1ccc(NOC(F)(F)F)cc1 + O=C(O)O	-2.3
COCC(=O)NO + O (water) -> COCC(=O)O + NO (hydroxylamine)	5.3
COCC(=O)NO + ClCl (chlorine) -> O=C(COCCl)NO + Cl (hydrogen chloride)	-30.9
CS(=O)(=O)NC(C(=O)O)S(C)(=O)=O + C (methane) -> CC(NS(C)(=O)=O)S(C)(=O)=O + O=CO (formic acid)	2.4
CS(=O)(=O)NC(C(=O)O)S(C)(=O)=O + CN (methylamine) -> CNC(=O)C(NS(C)(=O)=O)S(C)(=O)=O + O (water)	-14.1
CN(C)C1CCC(OCc2ccc[nH]2)CC(C(C)(C)C)C1 + ClCl (chlorine) -> CN(C)C1CCC(OCc2ccc(Cl)[nH]2)CC(C(C)(C)C)C1 + Cl (hydrogen chloride)	-26.9
CN(C)C1CCC(OCc2ccc[nH]2)CC(C(C)(C)C)C1 + O[N+](=O)[O-] (nitric acid) -> CN(C)C1CCC(OCc2ccc([N+](=O)[O-])[nH]2)CC(C(C)(C)C)C1 + O (water)	-30.6
C=C(C)C=CC(=O)OC + O (water) -> C=C(C)C=CC(=O)O + CO (methanol)	5.0
C=C(C)C=CC(=O)OC + C=CC=C (1,3-butadiene) -> COC(=O)C=CC1(C)CC=CCC1	-34.9
C#CC1COC(=O)C1OC + ClCl (chlorine) -> C#CC1COC(=O)C1(Cl)OC + Cl (hydrogen chloride)	-30.3
C#CC1COC(=O)C1OC + [H][H] (hydrogen) -> C=CC1COC(=O)C1OC	-41.7